# Calculated proton affinities (isolated molecules, 298.15 K, from a machine-learned potential, ±2 kJ/mol)

## CC(Oc1cnoc1)SCN(C)C

| ion formed | atom | proton affinity (kJ/mol) |
| --- | --- | --- |
| CC(Oc1cnoc1)SC[NH+](C)C | N | 958.6 |
| CC(Oc1c[nH+]oc1)SCN(C)C | N | 896.1 |

## CSc1cncc(C(C)(C)C)c1

| ion formed | atom | proton affinity (kJ/mol) |
| --- | --- | --- |
| CSc1c[nH+]cc(C(C)(C)C)c1 | N | 966.4 |
| C[SH+]c1cncc(C(C)(C)C)c1 | S | 835.0 |

## CCCOC(=O)C(O)Cl

| ion formed | atom | proton affinity (kJ/mol) |
| --- | --- | --- |
| CCCOC(=[OH+])C(O)Cl | O | 815.4 |
| CCC[OH+]C(=O)C(O)Cl | O | 741.0 |

## N#Cc1cc(N)on1

| ion formed | atom | proton affinity (kJ/mol) |
| --- | --- | --- |
| N#Cc1cc(N)o[nH+]1 | N | 839.8 |
| [NH+]#Cc1cc(N)on1 | N | 782.1 |
| N#Cc1cc([NH3+])on1 | N | 751.6 |

## OCCOCC1CC1

| ion formed | atom | proton affinity (kJ/mol) |
| --- | --- | --- |
| OCC[OH+]CC1CC1 | O | 859.4 |